Calculated bonds broken and formed (gas phase, 298.15 K, bond dissociation enthalpies in kJ/mol, ±1.9 kJ/mol)

COc1ccc(Cl)[nH]1 + hydrogen, [H][H] → hydrogen chloride, Cl + COc1ccc[nH]1: ΔH -73 kJ/mol
  broken: Cl-C in COc1ccc(Cl)[nH]1 426, H-H in hydrogen, [H][H] 435
  formed: Cl-H in hydrogen chloride, Cl 431, C-H in COc1ccc[nH]1 503